Calculated deprotonation enthalpies (isolated molecules, 298.15 K, machine-learned potential, ±0.5 kcal/mol):

CC(=O)c1cscc1F:

ion formed: atom, deprotonation enthalpy (kcal/mol)
- [CH2-]C(=O)c1cscc1F: C, 359.5

CC(=O)c1cscc1N:

- [CH2-]C(=O)c1cscc1N: C, 359.2
- CC(=O)c1cscc1[NH-]: N, 362.5